**Reaction energies, computed (isolated molecules, 298.15 K, machine-learned potential, ±3 kJ/mol)**

reaction,type,reaction enthalpy (kJ/mol),ΔG (kJ/mol)
CC(O)(C#N)[Si](C)(C)C + methane (C) ⇌ acetonitrile (CC#N) + CC(O)[Si](C)(C)C,exchange of groups with methane,19.2,12.3
CC(O)(C#N)[Si](C)(C)C + water (O) ⇌ CC(O)(C(N)=O)[Si](C)(C)C,addition of water to the C≡N bond,-88.2,-39.7
CC(O)(C#N)[Si](C)(C)C ⇌ C=C(C#N)[Si](C)(C)C + water (O),loss of water,22.4,-24.1
CC(O)(C#N)[Si](C)(C)C + chlorine (ClCl) ⇌ C[Si](C)(C)C(O)(C#N)CCl + hydrogen chloride (Cl),chlorination of a saturated carbon,-118.3,-115.0